**Computed geometry and vibrations of NC(=O)[C@@H]1NC(=O)[C@@H]1F, C4H5FN2O2 (gas phase, Å, at the energy minimum)**

14
NC(=O)[C@@H]1NC(=O)[C@@H]1F C4H5FN2O2
N -1.57 0.90 0.89
C 0.67 -0.29 -1.23
O -2.35 -0.98 -0.12
N 1.06 -0.08 0.81
C -0.00 -0.79 0.08
C 1.73 0.36 -0.31
H 0.00 -1.87 0.20
O 2.74 0.98 -0.46
H -2.48 1.31 0.90
H 1.39 -0.20 1.75
H 1.06 -1.08 -1.87
H -0.76 1.47 1.05
C -1.43 -0.30 0.27
F -0.06 0.58 -1.97

Frequencies (harmonic, cm-1): 64, 71, 141, 232, 274, 324, 383, 432, 507, 522, 565, 603, 702, 750, 804, 849, 961, 972, 1036, 1104, 1169, 1186, 1194, 1285, 1348, 1364, 1382, 1410, 1619, 1783, 1877, 3111, 3128, 3600, 3614, 3736
Zero-point energy: 63.0 kcal/mol
Entropy at 298.15 K (vibrations below 60 cm^-1 counted as 60): 380.4 J/(mol K)
Rotational constants (GHz): 3.098, 1.235, 1.087